## Calculated effects of one substituent (isolated molecules, 298.15 K, from a machine-learned potential, ±2 kJ/mol)

### Bond dissociation enthalpy

substituent: molecule | product | bond dissociation enthalpy (kJ/mol)
- methylthio: CSc1ccc(C(=O)O)s1 | CSc1c[c]c(C(=O)O)s1 + [H] | 487.3
- bromo: O=C(O)c1ccc(Br)s1 | O=C(O)c1[c]cc(Br)s1 + [H] | 487.9
- chloro: O=C(O)c1ccc(Cl)s1 | O=C(O)c1[c]cc(Cl)s1 + [H] | 488.4
- vinyl: C=Cc1ccc(C(=O)O)s1 | C=Cc1c[c]c(C(=O)O)s1 + [H] | 488.5
- formyl: O=Cc1ccc(C(=O)O)s1 | O=Cc1c[c]c(C(=O)O)s1 + [H] | 490.3

substituent: molecule | product | bond dissociation enthalpy (kJ/mol)
- 4-(trifluoromethyl)phenyl: CSCC(O)c1ccc(C(F)(F)F)cc1 | CSC[C](O)c1ccc(C(F)(F)F)cc1 + [H] | 339.8
- trimethylsilyl: CSCC(O)[Si](C)(C)C | CSC[C](O)[Si](C)(C)C + [H] | 364.0
- ethyl: CCC(O)CSC | CC[C](O)CSC + [H] | 388.9
- H: CSCCO | CSC[CH]O + [H] | 390.9
- carboxymethyl: CSCC(O)CC(=O)O | CSC[C](O)CC(=O)O + [H] | 391.0

### Proton affinity

substituent: molecule | product | proton affinity (kJ/mol)
- hydroxy: CC(=O)c1cccc(C(=O)OCO)c1 | CC(=O)c1cccc(C(=O)[OH+]CO)c1 | 745.2
- H: COC(=O)c1cccc(C(C)=O)c1 | C[OH+]C(=O)c1cccc(C(C)=O)c1 | 749.8
- vinyl: C=CCOC(=O)c1cccc(C(C)=O)c1 | C=CC[OH+]C(=O)c1cccc(C(C)=O)c1 | 769.7
- methylthio: CSCOC(=O)c1cccc(C(C)=O)c1 | CSC[OH+]C(=O)c1cccc(C(C)=O)c1 | 773.3
- methoxycarbonyl: COC(=O)COC(=O)c1cccc(C(C)=O)c1 | COC(=O)C[OH+]C(=O)c1cccc(C(C)=O)c1 | 792.2